Acidities of Nc1ccc(C2CN2)cc1 (calculated, isolated molecules, 298.15 K, machine-learned potential, ±2 kJ/mol)

ion formed	atom	deprotonation enthalpy (kJ/mol)
[NH-]c1ccc(C2CN2)cc1	N	1523.1
Nc1ccc(C2C[N-]2)cc1	N	1596.1